Relaxed molecules, computed positions (Å). Atoms in the order of the SMILES, hydrogens last

**FC(F)[C@@H]1CC[C@H]1[C@@H]1CO1**

{"atoms": ["F", "C", "F", "C", "C", "C", "C", "C", "C", "O", "H", "H", "H", "H", "H", "H", "H", "H", "H", "H"],
 "positions": [[-0.547, 2.307, -1.089], [-1.41, 1.465, -0.447], [-1.646, 2.017, 0.776], [-0.813, 0.099, -0.307], [-1.606, -0.926, 0.534], [-0.268, -1.405, 1.136], [0.387, -0.089, 0.65], [1.762, -0.202, 0.075], [2.166, 0.457, -1.163], [1.871, -0.947, -1.143], [-2.352, 1.474, -0.996], [-0.579, -0.292, -1.297], [-2.205, -1.654, -0.005], [-2.222, -0.425, 1.278], [0.135, -2.253, 0.585], [-0.243, -1.616, 2.203], [0.373, 0.669, 1.434], [2.541, -0.44, 0.793], [1.446, 1.068, -1.692], [3.209, 0.698, -1.325]]}

**CCCO/C=C\N(C)C**

C5=C6 Z: O4 and N7 on the same side

{"atoms": ["C", "C", "C", "O", "C", "C", "N", "C", "C", "H", "H", "H", "H", "H", "H", "H", "H", "H", "H", "H", "H", "H", "H", "H"],
 "positions": [[1.603, 0.369, -2.553], [0.142, 0.437, -2.971], [-0.77, 0.852, -1.839], [-0.7, -0.133, -0.819], [-1.58, 0.095, 0.206], [-1.381, -0.254, 1.485], [-0.3, -0.88, 2.1], [0.985, -0.817, 1.429], [-0.194, -0.584, 3.516], [2.239, 0.092, -3.392], [1.744, -0.366, -1.762], [1.943, 1.334, -2.176], [0.015, 1.155, -3.783], [-0.191, -0.533, -3.345], [-0.461, 1.821, -1.431], [-1.804, 0.944, -2.187], [-2.535, 0.519, -0.079], [-2.221, -0.081, 2.143], [1.359, 0.212, 1.355], [0.905, -1.225, 0.429], [1.7, -1.406, 2.0], [-1.162, -0.717, 3.994], [0.513, -1.273, 3.974], [0.151, 0.441, 3.705]]}

**C=CO[C@@H](/C=C\c1ccco1)OC**

C4 [C@@H]: H17, C5, O12 clockwise seen from O3
C5=C6 Z: C4 and C7 on the same side

{"atoms": ["C", "C", "O", "C", "C", "C", "C", "C", "C", "C", "O", "O", "C", "H", "H", "H", "H", "H", "H", "H", "H", "H", "H", "H", "H"],
 "positions": [[0.717, -2.869, -0.138], [-0.431, -2.899, -0.816], [-1.187, -1.852, -1.234], [-0.786, -0.558, -0.8], [0.347, -0.056, -1.638], [1.283, 0.8, -1.213], [1.323, 1.437, 0.085], [0.389, 1.762, 1.027], [1.092, 2.41, 2.088], [2.394, 2.437, 1.713], [2.557, 1.858, 0.498], [-1.875, 0.288, -0.946], [-2.945, -0.041, -0.075], [1.174, -3.81, 0.123], [1.223, -1.961, 0.147], [-0.892, -3.831, -1.114], [-0.5, -0.631, 0.259], [0.393, -0.453, -2.642], [2.097, 1.061, -1.878], [-0.671, 1.608, 0.936], [0.682, 2.81, 2.998], [3.285, 2.819, 2.175], [-3.382, -1.005, -0.333], [-3.688, 0.742, -0.187], [-2.601, -0.072, 0.964]]}

**CO[C@@](O)(C=O)CSC**

{"atoms": ["C", "O", "C", "O", "C", "O", "C", "S", "C", "H", "H", "H", "H", "H", "H", "H", "H", "H", "H"],
 "positions": [[-1.026, -1.271, -1.546], [-0.071, -0.596, -0.735], [-0.504, -0.313, 0.559], [-1.666, 0.46, 0.594], [-0.835, -1.572, 1.368], [-0.363, -2.654, 1.137], [0.66, 0.39, 1.267], [0.879, 2.103, 0.753], [1.754, 1.9, -0.811], [-0.607, -1.294, -2.547], [-1.18, -2.291, -1.197], [-1.973, -0.735, -1.559], [-1.39, 1.369, 0.403], [-1.518, -1.394, 2.216], [1.576, -0.176, 1.11], [0.451, 0.437, 2.336], [2.011, 2.903, -1.144], [2.668, 1.331, -0.652], [1.131, 1.406, -1.547]]}